**Computed proton affinities (gas phase, 298.15 K, machine-learned potential, ±0.6 kcal/mol)**

**CN(C)CNS(=O)(=O)c1cccc(C(C)(C)C)c1**

ion formed: atom, proton affinity (kcal/mol)
C[NH+](C)CNS(=O)(=O)c1cccc(C(C)(C)C)c1: N, 233.6

**Cc1ccc(NN)cc1**

Cc1ccc([NH2+]N)cc1: N, 215.2
Cc1ccc(N[NH3+])cc1: N, 211.4